**Computed bond dissociation enthalpy by substituent (gas phase, 298.15 K, ±0.5 kcal/mol)**

{"substituent": "aminomethyl", "molecule": "CC(C)(C)CC(N)CCN", "product": "CC(C)(C)CC([NH])CCN + [H]", "bond_dissociation_enthalpy_kcal_per_mol": 98.9}
{"substituent": "formyl", "molecule": "CC(C)(C)CC(N)CC=O", "product": "CC(C)(C)CC([NH])CC=O + [H]", "bond_dissociation_enthalpy_kcal_per_mol": 99.9}
{"substituent": "cyano", "molecule": "CC(C)(C)CC(N)CC#N", "product": "CC(C)(C)CC([NH])CC#N + [H]", "bond_dissociation_enthalpy_kcal_per_mol": 100.6}
{"substituent": "phenyl", "molecule": "CC(C)(C)CC(N)Cc1ccccc1", "product": "CC(C)(C)CC([NH])Cc1ccccc1 + [H]", "bond_dissociation_enthalpy_kcal_per_mol": 100.2}
{"substituent": "ethyl", "molecule": "CCCC(N)CC(C)(C)C", "product": "CCCC([NH])CC(C)(C)C + [H]", "bond_dissociation_enthalpy_kcal_per_mol": 99.2}
{"substituent": "nitro", "molecule": "CC(C)(C)CC(N)C[N+](=O)[O-]", "product": "CC(C)(C)CC([NH])C[N+](=O)[O-] + [H]", "bond_dissociation_enthalpy_kcal_per_mol": 100.7}
{"substituent": "carbamoyl", "molecule": "CC(C)(C)CC(N)CC(N)=O", "product": "CC(C)(C)CC([NH])CC(N)=O + [H]", "bond_dissociation_enthalpy_kcal_per_mol": 100.6}
{"substituent": "tert-butyl", "molecule": "CC(C)(C)CC(N)CC(C)(C)C", "product": "CC(C)(C)CC([NH])CC(C)(C)C + [H]", "bond_dissociation_enthalpy_kcal_per_mol": 97.5}